Tautomers (calculated, isolated molecules, 298.15 K, machine-learned potential, ±0.6 kcal/mol):

tautomer A	tautomer B	ΔH (A to B) (kcal/mol)	ΔG (A to B) (kcal/mol)
C=CC(OC=CCC(C)=O)S(C)(=O)=O	C=CC(OC=CCC(=C)O)S(C)(=O)=O	12.0	12.5
C=CC(OC=CCC(C)=O)S(C)(=O)=O	C=CC(OC=CC=C(C)O)S(C)(=O)=O	9.5	8.9
CC(=O)OCOCOCC(C)C	C=C(O)OCOCOCC(C)C	24.2	25.7